Effects of one substituent, calculated (gas phase, 298.15 K, machine-learned potential, ±1.9 kJ/mol)

**Bond dissociation enthalpy**

substituent,molecule,product,bond dissociation enthalpy (kJ/mol)
aminomethyl,N#CCC(CN)C(=O)O,N#CCC(CN)C([O])=O + [H],461
ethynyl,C#CC(CC#N)C(=O)O,C#CC(CC#N)C([O])=O + [H],466
H,N#CCCC(=O)O,N#CCCC([O])=O + [H],467
acetyl,CC(=O)C(CC#N)C(=O)O,CC(=O)C(CC#N)C([O])=O + [H],467
carboxy,N#CCC(C(=O)O)C(=O)O,N#CCC(C([O])=O)C(=O)O + [H],468
methylsulfonyl,CS(=O)(=O)C(CC#N)C(=O)O,CS(=O)(=O)C(CC#N)C([O])=O + [H],471

substituent,molecule,product,bond dissociation enthalpy (kJ/mol)
methyl,CCSSCC=O,CCS[S] + [CH2]C=O,212
H,CSSCC=O,CS[S] + [CH2]C=O,214
fluoromethyl,O=CCSSCCF,[CH2]C=O + FCCS[S],216
benzyl,O=CCSSCCc1ccccc1,[CH2]C=O + [S]SCCc1ccccc1,216
vinyl,C=CCSSCC=O,C=CCS[S] + [CH2]C=O,219
2-thienyl,O=CCSSCc1cccs1,[CH2]C=O + [S]SCc1cccs1,221
4-pyridyl,O=CCSSCc1ccncc1,[CH2]C=O + [S]SCc1ccncc1,223
trifluoromethoxy,O=CCSSCOC(F)(F)F,[CH2]C=O + FC(F)(F)OCS[S],226

**Deprotonation enthalpy**

substituent,molecule,product,deprotonation enthalpy (kJ/mol)
nitro,CC(=O)Nc1cccc([N+](=O)[O-])c1,CC(=O)[N-]c1cccc([N+](=O)[O-])c1,1413
methylsulfonyl,CC(=O)Nc1cccc(S(C)(=O)=O)c1,CC(=O)[N-]c1cccc(S(C)(=O)=O)c1,1415
formyl,CC(=O)Nc1cccc(C=O)c1,CC(=O)[N-]c1cccc(C=O)c1,1428
acetyl,CC(=O)Nc1cccc(C(C)=O)c1,CC(=O)[N-]c1cccc(C(C)=O)c1,1432
acetamido,CC(=O)Nc1cccc(NC(C)=O)c1,CC(=O)[N-]c1cccc(NC(C)=O)c1,1438
vinyl,C=Cc1cccc(NC(C)=O)c1,C=Cc1cccc([N-]C(C)=O)c1,1452
tert-butyl,CC(=O)Nc1cccc(C(C)(C)C)c1,CC(=O)[N-]c1cccc(C(C)(C)C)c1,1457
cyclopropyl,CC(=O)Nc1cccc(C2CC2)c1,CC(=O)[N-]c1cccc(C2CC2)c1,1458